Calculated bond lengths and angles (gas phase, atoms numbered as in the SMILES, hydrogens last)

**COC(=O)[C@H](C=O)/C=C/c1cccs1**

bond	length (Å)
C1-O2	1.434
O2-C3	1.337
C3=O4	1.202
C3-C5	1.512
C5-C6	1.527
C6=O7	1.202
C5-C8	1.497
C8=C9	1.339
C9-C10	1.451
C10:C11	1.373
C11:C12	1.419
C12:C13	1.365
C13:S14	1.712
S14:C10	1.724

angle	value (degrees)
C1-O2-C3	114.3
O2-C3-O4	124.6
O2-C3-C5	110.6
O4-C3-C5	124.8
C3-C5-C6	108.7
C3-C5-C8	112.5
C6-C5-C8	108.8
C5-C6-O7	124.5
C5-C8-C9	123.0
C8-C9-C10	125.8
C9-C10-C11	126.4
C9-C10-S14	123.0
C11-C10-S14	110.6
C10-C11-C12	113.1

**COC(=O)[C@H](C=O)/C=C\c1cccs1**

bond	length (Å)
C1-O2	1.435
O2-C3	1.344
C3=O4	1.201
C3-C5	1.514
C5-C6	1.524
C6=O7	1.205
C5-C8	1.506
C8=C9	1.342
C9-C10	1.456
C10:C11	1.376
C11:C12	1.418
C12:C13	1.367
C13:S14	1.707
S14:C10	1.727

angle	value (degrees)
C1-O2-C3	114.4
O2-C3-O4	124.0
O2-C3-C5	111.1
O4-C3-C5	124.9
C3-C5-C6	110.1
C3-C5-C8	110.7
C6-C5-C8	108.3
C5-C6-O7	123.0
C5-C8-C9	125.5
C8-C9-C10	128.0
C9-C10-C11	131.2
C9-C10-S14	118.3
C11-C10-S14	110.5
C10-C11-C12	112.8

**COC(=O)/C=C/[C@H](C=O)C(C)C**

bond	length (Å)
C1-O2	1.432
O2-C3	1.344
C3=O4	1.206
C3-C5	1.479
C5=C6	1.334
C6-C7	1.500
C7-C8	1.522
C8=O9	1.205
C7-C10	1.531
C10-C11	1.524
C10-C12	1.524

angle	value (degrees)
C1-O2-C3	114.3
O2-C3-O4	123.6
O2-C3-C5	110.7
O4-C3-C5	125.7
C3-C5-C6	120.3
C5-C6-C7	124.6
C6-C7-C8	105.3
C6-C7-C10	113.0
C8-C7-C10	112.9
C7-C8-O9	124.6
C7-C10-C11	110.8
C7-C10-C12	110.5
C11-C10-C12	110.3

**COC(=O)/C=C\[C@H](C=O)C1CC1**

bond	length (Å)
C1-O2	1.432
O2-C3	1.342
C3=O4	1.210
C3-C5	1.476
C5=C6	1.339
C6-C7	1.504
C7-C8	1.523
C8=O9	1.205
C7-C10	1.502
C10-C11	1.497
C11-C12	1.505
C12-C10	1.503

angle	value (degrees)
C1-O2-C3	114.4
O2-C3-O4	123.1
O2-C3-C5	110.5
O4-C3-C5	126.4
C3-C5-C6	124.0
C5-C6-C7	127.6
C6-C7-C8	107.5
C6-C7-C10	112.0
C8-C7-C10	112.1
C7-C8-O9	123.9
C7-C10-C11	118.9
C7-C10-C12	118.6
C11-C10-C12	60.2
C10-C11-C12	60.1

**COC(=O)/C=C/[C@H](C=O)CN**

bond	length (Å)
C1-O2	1.431
O2-C3	1.346
C3=O4	1.205
C3-C5	1.479
C5=C6	1.335
C6-C7	1.498
C7-C8	1.519
C8=O9	1.206
C7-C10	1.526
C10-N11	1.458

angle	value (degrees)
C1-O2-C3	114.2
O2-C3-O4	123.5
O2-C3-C5	110.5
O4-C3-C5	125.9
C3-C5-C6	120.6
C5-C6-C7	123.7
C6-C7-C8	109.5
C6-C7-C10	113.1
C8-C7-C10	111.3
C7-C8-O9	124.2
C7-C10-N11	110.4

**COC(=O)/C=C\[C@H](C=O)N(C)C**

bond	length (Å)
C1-O2	1.431
O2-C3	1.344
C3=O4	1.209
C3-C5	1.479
C5=C6	1.338
C6-C7	1.503
C7-C8	1.515
C8=O9	1.206
C7-N10	1.463
N10-C11	1.453
N10-C12	1.455

angle	value (degrees)
C1-O2-C3	114.4
O2-C3-O4	122.9
O2-C3-C5	109.9
O4-C3-C5	127.2
C3-C5-C6	125.3
C5-C6-C7	127.4
C6-C7-C8	111.1
C6-C7-N10	114.7
C8-C7-N10	107.5
C7-C8-O9	124.6
C7-N10-C11	112.6
C7-N10-C12	113.1
C11-N10-C12	110.8